## Tautomers, calculated (isolated molecules, 298.15 K, ±1.9 kJ/mol)

tautomer A: tautomer B; ΔH (A to B) (kJ/mol); ΔG (A to B) (kJ/mol)
- Nc1nnns1: N=c1nn[nH]s1; 92; 91
- Nc1nnns1: N=c1[nH]nns1; 37; 37
- OC(=CCF)CC1CCC1: O=C(CCF)CC1CCC1; -41; -42
- OC(=CCF)CC1CCC1: OC(=CC1CCC1)CCF; 0; 1
- COP(=O)(CCCC=O)OC: COP(=O)(CCC=CO)OC; 37; 40
- O=C(O)CC(=O)O[N+](=O)[O-]: O=C(O)C=C(O)O[N+](=O)[O-]; 29; 35
- O=C(O)CC(=O)O[N+](=O)[O-]: O=C(C=C(O)O)O[N+](=O)[O-]; 25; 30
- CCc1cncc(OC(C)=O)c1: C=C(O)Oc1cncc(CC)c1; 102; 103
- Brc1cc[nH]n1: Brc1ccn[nH]1; 4; 4
- NC(CCO)CC(=O)O: NC(C=C(O)O)CCO; 94; 92
- N#CCC(=O)NCC(=O)O: N#CCC(O)=NCC(=O)O; 64; 68
- N#CCC(=O)NCC(=O)O: N#CCC(=O)NC=C(O)O; 82; 87
- N#CCC(=O)NCC(=O)O: N#CC=C(O)NCC(=O)O; 61; 63
- N#CCC(=O)NCC(=O)O: N#CCC(O)=NC=C(O)O; 140; 142
- NC(c1csnn1)c1nsnc1O: NC(c1csnn1)c1ns[nH]c1=O; 36; 32
- N#CCNS(=O)(=O)CC(N)=O: N#CCNS(=O)(=O)CC(=N)O; 59; 60
- N#CCNS(=O)(=O)CC(N)=O: N#CCNS(=O)(=O)C=C(N)O; 58; 60
- COC(=O)C(=O)CC(=O)O: COC(=O)C(=O)C=C(O)O; 17; 23
- COC(=O)C(=O)CC(=O)O: COC(=O)C(O)=CC(=O)O; -15; -10
- C=Cc1ccccc1OC(C)=O: C=Cc1ccccc1OC(=C)O; 100; 102